## Proton affinities, calculated (gas phase, 298.15 K, ±2 kJ/mol)

### O=C(CC1CC1)NCS

ion formed: atom | proton affinity (kJ/mol)
[OH+]=C(CC1CC1)NCS: O | 897

### N#Cc1cc(C(N)=O)no1

N#Cc1cc(C(N)=[OH+])no1: O | 813
N#Cc1cc(C(N)=O)[nH+]o1: N | 784
[NH+]#Cc1cc(C(N)=O)no1: N | 743

### NCc1ccc2nc(F)[nH]c2c1

NCc1ccc2[nH+]c(F)[nH]c2c1: N | 927
[NH3+]Cc1ccc2nc(F)[nH]c2c1: N | 920

### CC(O)(O)C(F)(F)F

CC(O)([OH2+])C(F)(F)F: O | 739